Computed conformers (isolated molecules, atoms numbered as in the SMILES, hydrogens last, from a machine-learned potential, ±0.4 kJ/mol)

O=[N+]([O-])c1ccc(C[C@H](O)C(F)F)cc1:

conformer,shape,energy above the lowest (kJ/mol)
1,O1-N2-C4-C5 -180°; C6-C7-C8-C9 103°; C7-C8-C9-O10 66°; C8-C9-O10-H21 178°; C8-C9-C11-F12 -62°,0.00
2,O1-N2-C4-C5 -180°; C6-C7-C8-C9 81°; C7-C8-C9-O10 -69°; C8-C9-O10-H21 176°; C8-C9-C11-F12 -65°,0.74
3,O1-N2-C4-C5 -1°; C6-C7-C8-C9 -101°; C7-C8-C9-O10 -177°; C8-C9-O10-H21 -173°; C8-C9-C11-F12 173°,4.55
4,O1-N2-C4-C5 179°; C6-C7-C8-C9 92°; C7-C8-C9-O10 -64°; C8-C9-O10-H21 -62°; C8-C9-C11-F12 60°,5.09
5,O1-N2-C4-C5 -179°; C6-C7-C8-C9 98°; C7-C8-C9-O10 55°; C8-C9-O10-H21 -63°; C8-C9-C11-F12 68°,5.77

O=[N+]([O-])c1ccc(C[C@H](O)C2CCC2)cc1:

conformer,shape,energy above the lowest (kJ/mol)
1,O1-N2-C4-C5 0°; C6-C7-C8-C9 -84°; C7-C8-C9-O10 -63°; C8-C9-O10-H22 64°; C8-C9-C11-C12 -67°,0.00
2,O1-N2-C4-C5 -179°; C6-C7-C8-C9 -74°; C7-C8-C9-O10 70°; C8-C9-O10-H22 -172°; C8-C9-C11-C12 -172°,0.23
3,O1-N2-C4-C5 -180°; C6-C7-C8-C9 -84°; C7-C8-C9-O10 -61°; C8-C9-O10-H22 62°; C8-C9-C11-C12 173°,0.23
4,O1-N2-C4-C5 0°; C6-C7-C8-C9 75°; C7-C8-C9-O10 -177°; C8-C9-O10-H22 61°; C8-C9-C11-C12 67°,3.87
5,O1-N2-C4-C5 -180°; C6-C7-C8-C9 -75°; C7-C8-C9-O10 71°; C8-C9-O10-H22 -170°; C8-C9-C11-C12 -170°,4.27

O=[N+]([O-])c1ccc(C[C@H](O)CO)cc1:

conformer,shape,energy above the lowest (kJ/mol)
1,O1-N2-C4-C5 -180°; C6-C7-C8-C9 -83°; C7-C8-C9-O10 -62°; C8-C9-O10-H20 69°; C8-C9-C11-O12 -178°,0.00
2,O1-N2-C4-C5 -179°; C6-C7-C8-C9 -100°; C7-C8-C9-O10 -174°; C8-C9-O10-H20 -77°; C8-C9-C11-O12 61°,1.35
3,O1-N2-C4-C5 -1°; C6-C7-C8-C9 106°; C7-C8-C9-O10 68°; C8-C9-O10-H20 -169°; C8-C9-C11-O12 180°; hydrogen bond O10-H···O12 2.23 Å,1.42
4,O1-N2-C4-C5 1°; C6-C7-C8-C9 -104°; C7-C8-C9-O10 -174°; C8-C9-O10-H20 -168°; C8-C9-C11-O12 176°; hydrogen bond O10-H···O12 2.21 Å,2.39